Vibrations of CC#C/C=C/C=N\CC(=O)O, C8H9NO2 (computed, isolated molecules, harmonic)

Frequencies (harmonic, cm-1): 6, 37, 48, 64, 118, 132, 134, 231, 256, 277, 338, 395, 480, 505, 506, 577, 618, 691, 792, 816, 846, 901, 939, 978, 1018, 1021, 1051, 1058, 1163, 1204, 1243, 1251, 1284, 1323, 1348, 1414, 1420, 1436, 1448, 1488, 1489, 1646, 1688, 1848, 2292, 3042, 3052, 3093, 3117, 3126, 3132, 3151, 3201, 3567
Zero-point energy: 97.6 kcal/mol
Entropy at 298.15 K (vibrations below 60 cm^-1 counted as 60): 465.0 J/(mol K)
Rotational constants (GHz): 3.371, 0.308, 0.283